Isomers (computed, isolated molecules, 298.15 K)

C11H18F3NO2 (±0.012 eV)

isomer: ΔH relative to the lowest isomer listed (eV)
CN(C)[C@H]1CC[C@@H]2C[C@H](OC(F)(F)F)O[C@H]2C1: 0.000
CN(C)[C@H]1CC[C@H]2C[C@@H](OC(F)(F)F)O[C@@H]2C1: 0.015
CN(C)[C@H]1CC[C@H]2C[C@H](OC(F)(F)F)O[C@H]2C1: 0.041
CN(C)[C@H]1CC[C@H]2C[C@H](OC(F)(F)F)O[C@@H]2C1: 0.226

C8H7N3S (±0.02 eV)

C(=N\c1cscn1)/c1cc[nH]c1: 0.000
N#CC[C@](N)(C#N)c1cccs1: 0.176
CSc1cccc2ncnnc12: 0.562

C3H8FNSi (±0.013 eV)

C/N=C(\[SiH3])CF: 0.000
FC[C@H]1N[C@@H]1[SiH3]: 0.330

C8H8N2O2 (±0.01 eV)

CC(=O)/C(=N/O)c1ccccn1: 0.000
CC(=O)/C(=N\O)c1ccccn1: 0.162

C8H8O2S (±0.009 eV)

O=C/C=C/OCc1cccs1: 0.000
O=C/C=C\OCc1cccs1: 0.119

C5H9BrClN (±0.016 eV)

Cl[C@H]1CCC[C@H](Br)N1: 0.000
ClC1CCN(Br)CC1: 1.069
CN(/C=C/Br)CCCl: 1.388